## Enthalpies of isomers (computed, isolated molecules, 298.15 K, machine-learned potential, ±0.015 eV)

### C8H14O2

isomer: enthalpy above the lowest of these (eV)
C=C(C)[C@@H](CC=O)COC: 1.101
C=CCCCCOC(C)=O: 0.000

### C14H16NP

CP(C)/C=C\[C@@H]1C[C@@H]1c1ccc(C#N)cc1: 0.044
CP(C)/C=C/[C@@H]1C[C@@H]1c1ccc(C#N)cc1: 0.015
CP(C)/C=C/[C@@H]1C[C@H]1c1ccc(C#N)cc1: 0.003
CP(C)/C=C\[C@@H]1C[C@H]1c1ccc(C#N)cc1: 0.000